Calculated bonds broken and formed (isolated molecules, 298.15 K, bond dissociation enthalpies in kcal/mol, from a machine-learned potential, ±0.6 kcal/mol)

COCC(N)CS(C)(=O)=O + O → COCC(O)CS(C)(=O)=O + N
Broken: C-N in COCC(N)CS(C)(=O)=O 86.3, O-H in O 118.6
Formed: C-O in COCC(O)CS(C)(=O)=O 96.9, N-H in N 107.2
ΔH = 204.9 - 204.1 = 0.8 kcal/mol

C=Cc1cccc(C(=O)NCN(C)C)c1 + O → CN(C)CO + C=Cc1cccc(C(N)=O)c1
Broken: C-N in C=Cc1cccc(C(=O)NCN(C)C)c1 88.9, O-H in O 118.6
Formed: C-O in CN(C)CO 90.2, N-H in C=Cc1cccc(C(N)=O)c1 110.4
ΔH = 207.5 - 200.6 = 6.9 kcal/mol